Isomers, computed (isolated molecules, 298.15 K)

C14H19BrF3N3O2 (±0.3 kcal/mol)

isomer: ΔH relative to the lowest isomer listed (kcal/mol)
CC(=O)NC[C@H](c1c[nH]c(Br)n1)[C@@H]1CCC[C@@H](OC(F)(F)F)C1: 0.0
CC(=O)NC[C@H](c1c[nH]c(Br)n1)[C@H]1CCC[C@H](OC(F)(F)F)C1: 0.3
CC(=O)NC[C@H](c1c[nH]c(Br)n1)[C@H]1CCC[C@@H](OC(F)(F)F)C1: 0.3
CC(=O)NC[C@H](c1c[nH]c(Br)n1)[C@@H]1CCC[C@H](OC(F)(F)F)C1: 1.1

C13H22OS (±0.2 kcal/mol)

C1CC[C@H]2[C@H](C1)CS[C@@H]1CCOCC[C@H]21: 0.0
C1CC[C@H]2[C@H](C1)CS[C@H]1CCOCC[C@H]21: 4.3
C1CC[C@H]2[C@H](C1)CS[C@H]1CCOCC[C@@H]21: 5.3
C1CC[C@H]2[C@H](C1)CS[C@@H]1CCOCC[C@@H]21: 5.9

C11H13F3N4O4 (±0.3 kcal/mol)

CC(=O)N[C@H]1[C@@H](NO)[C@]1(OCc1cnccn1)OC(F)(F)F: 0.0
CC(=O)N[C@H]1[C@H](NO)[C@]1(OCc1cnccn1)OC(F)(F)F: 1.3
CC(=O)N[C@H]1[C@H](NO)[C@@]1(OCc1cnccn1)OC(F)(F)F: 1.4
CC(=O)N[C@H]1[C@@H](NO)[C@@]1(OCc1cnccn1)OC(F)(F)F: 3.0

C9H14N4O3S2 (±0.3 kcal/mol)

CN(CS(C)(=O)=O)[C@H]1NC[C@@H]1C(=O)c1ncsn1: 0.0
CN(CS(C)(=O)=O)[C@H]1NC[C@H]1C(=O)c1ncsn1: 2.1

C10H15NO2 (±0.6 kcal/mol)

N[C@](O)(CCO)Cc1ccccc1: 0.0
COCC[C@H](O)c1ccc(N)cc1: 13.4
OCC[C@H](CO)Cc1ccncc1: 13.4
NCC[C@H](CO)Oc1ccccc1: 14.9
CN(C)[C@@H]1C=C[C@@H](CC(=O)O)C=C1: 21.4
CC(=O)NCC(=O)/C=C/C1CCC1: 22.1
CCCOCOCc1ccncc1: 24.2
N#CC[C@H](O)CC(=O)CC1CCC1: 25.2
COC[C@H](CN)Oc1ccccc1: 27.5
O[C@H](c1ccno1)C1CCCCC1: 32.7
C=C[C@H](CC(C)=O)N/C=C\[C@@H]1CO1: 62.3
C=C[C@H](COC)OC/C=C/CC#N: 63.4

C15H25NO3S (±0.3 kcal/mol)

CC(=O)CO[C@H]1SCCC[C@@]1(C)C(=O)NC1CCCC1: 0.0
CC(=O)CO[C@H]1SCCC[C@]1(C)C(=O)NC1CCCC1: 4.9

C12H9F3O2 (±0.3 kcal/mol)

C=C/C=C(\Oc1ccccc1)C(=O)C(F)(F)F: 0.0
C=C/C=C(/Oc1ccccc1)C(=O)C(F)(F)F: 2.8

C12H14O2S (±0.2 kcal/mol)

C=CC/C=C/c1cccc(S(C)(=O)=O)c1: 0.0
C=CC/C=C\c1cccc(S(C)(=O)=O)c1: 0.6